Electron affinities of radicals, computed (isolated molecules, 298.15 K, machine-learned potential, ±1.9 kJ/mol):

| radical | anion | electron affinity (kJ/mol) |
| --- | --- | --- |
| CC(C)(C)CC(=O)N[O] | CC(C)(C)CC(=O)N[O-] | 165 |
| CC[C](Br)C#N | CC[C-](Br)C#N | 181 |
| CC(C)(C)[CH]C(=O)NO | CC(C)(C)[CH-]C(=O)NO | 192 |
| C=C(C)[CH]C(=O)C(C)=O | C=C(C)[CH-]C(=O)C(C)=O | 218 |
| O=S(=O)([CH]Cl)NCO | O=S(=O)([CH-]Cl)NCO | 231 |
| [CH2]C(=O)C(=O)CC(=C)C | C=C(C)CC(=O)C([CH2-])=O | 233 |
| [CH2]C(=O)OCN(C)N=O | [CH2-]C(=O)OCN(C)N=O | 233 |
| CC(C)(C)CC(=O)[N]O | CC(C)(C)CC(=O)[N-]O | 238 |
| [CH2]S(=O)(=O)NCO | [CH2-]S(=O)(=O)NCO | 240 |
| FC1=C(Cl)C=C[N]1 | Fc1[n-]ccc1Cl | 247 |
| CP(C)CC(C=O)=N[O] | CP(C)CC(C=O)=N[O-] | 254 |
| [O]Cc1ccnnn1 | [O-]Cc1ccnnn1 | 265 |
| CS(=O)(=O)NC[O] | CS(=O)(=O)NC[O-] | 287 |
| [O]CNS(=O)(=O)CCl | O=S(=O)(CCl)NC[O-] | 308 |
| [C]#CCC(Br)CC | [C-]#CCC(Br)CC | 315 |
| CS(=O)(=O)[N]CO | CS(=O)(=O)[N-]CO | 320 |
| O=S(=O)(CCl)[N]CO | O=S(=O)(CCl)[N-]CO | 356 |
| [NH]S(=O)(=O)c1ncns1 | [NH-]S(=O)(=O)c1ncns1 | 391 |